Proton affinities of C=CCC(=O)C=CC(O)C(=O)OC, calculated (isolated molecules, 298.15 K, ±0.02 eV)

{"ion_formed": "C=CCC(=[OH+])C=CC(O)C(=O)OC", "atom": "O", "proton_affinity_ev": 9.034}
{"ion_formed": "C=CCC(=O)C=CC(O)C(=[OH+])OC", "atom": "O", "proton_affinity_ev": 8.619}